## Calculated reaction energies (gas phase, 298.15 K, from a machine-learned potential, ±0.02 eV)

reaction: reaction enthalpy (eV)
O=C(O)CC1=CC1 + hydrogen chloride, Cl ⇌ O=C(O)CC1(Cl)CC1: -1.643
O=C(O)CC1=CC1 ⇌ CC1=CC1 + carbon dioxide, O=C=O: -0.384
O=C(O)CC1=CC1 + chlorine, ClCl ⇌ O=C(O)C(Cl)C1=CC1 + hydrogen chloride, Cl: -1.007
O=C(O)CC1=CC1 + chlorine, ClCl ⇌ O=C(O)CC1=CC1Cl + hydrogen chloride, Cl: -1.484